Tautomeric equilibria, computed (gas phase, 298.15 K, machine-learned potential, ±1.2 kJ/mol)

{"tautomer_a": "CC(N)C(N)=O", "tautomer_b": "CC(N)=C(N)O", "delta_h_a_to_b_kj_per_mol": 101.2, "delta_g_a_to_b_kj_per_mol": 100.4, "b_at_equilibrium": "<1"}
{"tautomer_a": "CC(N)C(N)=O", "tautomer_b": "C=C(N)C(N)O", "delta_h_a_to_b_kj_per_mol": 102.4, "delta_g_a_to_b_kj_per_mol": 104.1, "b_at_equilibrium": "<1"}
{"tautomer_a": "CC(N)C(N)=O", "tautomer_b": "CC(N)C(=N)O", "delta_h_a_to_b_kj_per_mol": 51.5, "delta_g_a_to_b_kj_per_mol": 53.3, "b_at_equilibrium": "<1"}
{"tautomer_a": "CC(N)C(N)=O", "tautomer_b": "CC(=N)C(N)O", "delta_h_a_to_b_kj_per_mol": 77.8, "delta_g_a_to_b_kj_per_mol": 77.6, "b_at_equilibrium": "<1"}
{"tautomer_a": "CC(N)CC(=O)O", "tautomer_b": "CC(N)C=C(O)O", "delta_h_a_to_b_kj_per_mol": 87.4, "delta_g_a_to_b_kj_per_mol": 89.7, "b_at_equilibrium": "<1"}